Conformers of NC/C=N\CCl, computed (gas phase, atoms numbered as in the SMILES, hydrogens last, machine-learned potential, ±0.4 kJ/mol):

conformer,shape,relative energy (kJ/mol)
1,H7-N1-C2-C3 169°; N1-C2-C3-N4 154°; C3-N4-C5-Cl6 66°,0.0
2,H7-N1-C2-C3 169°; N1-C2-C3-N4 115°; C3-N4-C5-Cl6 -67°,1.4
3,H7-N1-C2-C3 -56°; N1-C2-C3-N4 148°; C3-N4-C5-Cl6 65°,1.6
4,H7-N1-C2-C3 64°; N1-C2-C3-N4 58°; C3-N4-C5-Cl6 147°,7.7